Computed isomers (gas phase, 298.15 K, ±1 kJ/mol)

C12H20S:

{"isomer": "C1CC[C@H]2[C@H](C1)CS[C@H]1CCC[C@@H]21", "relative_enthalpy_kj_per_mol": 0.0}
{"isomer": "C1CC[C@H]2[C@@H](C1)CS[C@H]1CCC[C@H]21", "relative_enthalpy_kj_per_mol": 5.7}
{"isomer": "C1CC[C@H]2[C@H](C1)CS[C@@H]1CCC[C@H]21", "relative_enthalpy_kj_per_mol": 14.2}
{"isomer": "C1CC[C@H]2[C@H](C1)CS[C@@H]1CCC[C@@H]21", "relative_enthalpy_kj_per_mol": 27.5}

C11H12BN5O2S:

{"isomer": "OB(O)[C@H]1c2ccsc2[C@H]2[C@@H]1C[C@@H]2/C=N\\c1nnn[nH]1", "relative_enthalpy_kj_per_mol": 0.0}
{"isomer": "OB(O)[C@H]1c2ccsc2[C@H]2[C@@H]1C[C@H]2/C=N\\c1nnn[nH]1", "relative_enthalpy_kj_per_mol": 4.6}

C7H12N2OS:

{"isomer": "C=C[C@H](S/C=C\\CN)C(N)=O", "relative_enthalpy_kj_per_mol": 0.0}
{"isomer": "C=C[C@H](S/C=C/CN)C(N)=O", "relative_enthalpy_kj_per_mol": 2.4}